Distorted molecules: calculated positions (Å), relaxed positions (Å), forces (eV/Å, ±0.009) and work on the way back, half of force times distance (eV); atoms in the order of the SMILES, hydrogens last

C=C[C@@H]1C=C(C(=O)OC)C1

20
positions, relaxed positions, forces, work
C 2.325 -3.298 0.836 2.259 -3.166 0.754 -4.913 5.401 -1.222 0.569
C 1.161 -2.328 0.786 1.256 -2.293 0.678 9.824 -2.089 -4.918 0.696
C 1.177 -1.128 -0.220 1.192 -1.167 -0.295 2.724 -4.730 -0.748 0.141
C 0.810 0.121 0.418 0.881 0.202 0.290 5.968 2.483 2.322 0.164
C -0.168 0.358 -0.365 -0.279 0.322 -0.374 -6.029 0.449 -2.430 0.337
C -1.339 1.355 -0.496 -1.319 1.356 -0.438 23.106 -3.587 7.890 0.458
O -2.278 1.266 -0.884 -2.322 1.266 -1.104 -26.969 -5.014 -13.599 2.089
O -1.033 2.276 0.197 -1.023 2.415 0.331 4.116 10.813 7.243 1.257
C -1.959 3.442 0.275 -2.007 3.453 0.303 -3.939 -7.793 -1.048 0.037
C -0.157 -0.983 -0.958 -0.168 -1.012 -1.070 -0.032 -1.746 -4.802 0.294
H 3.130 -3.134 0.125 3.110 -3.099 0.088 -0.047 -0.319 0.360 -0.012
H 2.312 -3.965 1.635 2.255 -3.968 1.477 0.313 -1.302 0.831 -0.073
H 0.450 -2.475 1.423 0.414 -2.381 1.358 -4.396 -0.502 3.681 -0.064
H 2.232 -1.268 -0.995 2.063 -1.180 -0.951 -3.103 0.817 2.492 0.353
H 1.535 0.744 0.976 1.406 0.832 0.992 -1.127 -0.241 0.275 0.064
H -2.170 3.693 -0.676 -2.140 3.821 -0.711 -0.078 1.666 -3.162 0.161
H -3.020 3.056 0.592 -2.959 3.081 0.674 2.053 0.583 0.041 0.072
H -1.596 4.066 0.901 -1.624 4.236 0.948 2.590 4.205 3.799 0.410
H -0.833 -1.824 -0.696 -0.923 -1.747 -0.797 -0.146 1.036 -0.003 0.047
H -0.119 -0.971 -2.194 -0.075 -0.971 -2.154 0.085 -0.129 2.997 0.062

Sum of the work: 7.062 eV. Energy above the relaxed shape: 6.865 eV

CC(=O)OC(=O)C=O

12
positions, relaxed positions, forces, work
C -0.057 0.591 2.039 -0.094 0.550 1.986 -1.815 -3.702 -1.742 0.156
C -0.383 -0.157 0.674 -0.357 -0.204 0.729 1.303 1.257 5.273 0.132
O -0.385 -1.339 0.604 -0.377 -1.390 0.575 -0.454 -1.373 -1.286 0.052
O -0.545 0.739 -0.261 -0.629 0.660 -0.315 -1.087 0.159 -2.202 0.099
C -0.555 0.098 -1.530 -0.508 0.126 -1.571 4.668 -0.580 2.083 0.059
O -1.261 0.354 -2.391 -1.296 0.353 -2.434 -3.270 0.956 -2.723 0.115
C 0.888 -0.634 -1.839 0.793 -0.619 -1.855 -14.181 -1.105 -6.259 0.715
O 1.747 -0.462 -1.226 1.791 -0.427 -1.218 12.911 2.269 8.372 0.357
H -0.845 1.231 2.220 -0.867 1.299 2.139 -1.259 1.855 0.398 0.061
H 0.851 1.004 1.860 0.860 1.065 1.885 2.576 1.741 -0.104 0.063
H -0.022 -0.137 2.833 -0.057 -0.141 2.820 0.168 -0.253 0.055 -0.003
H 0.692 -1.211 -2.695 0.743 -1.269 -2.739 0.441 -1.224 -1.864 0.088

Sum of the work: 1.895 eV. Energy above the relaxed shape: 1.796 eV

C=C[C@@H](COC)N/C=C/C(N)=O

26
positions, relaxed positions, forces, work
C 1.015 -0.896 -2.095 1.027 -0.879 -2.127 -0.809 -0.130 -4.039 0.059
C 1.401 -0.884 -0.869 1.397 -0.858 -0.850 -0.169 1.401 2.944 0.047
C 0.828 0.064 0.205 0.809 0.043 0.203 -0.591 -1.593 -0.248 0.023
C 1.886 1.057 0.594 1.865 1.057 0.609 -0.419 -0.514 0.676 0.009
O 1.368 1.873 1.577 1.328 1.898 1.604 -0.832 1.118 1.049 0.045
C 2.256 2.898 1.988 2.251 2.889 2.000 0.725 -1.217 -0.227 0.002
N -0.359 0.773 -0.248 -0.367 0.762 -0.235 0.508 -0.685 0.034 0.002
C -1.573 0.174 -0.281 -1.588 0.153 -0.303 -0.530 -2.438 -0.469 0.035
C -1.810 -1.204 -0.290 -1.843 -1.169 -0.295 -1.479 3.343 0.058 0.083
C -3.230 -1.605 -0.405 -3.243 -1.606 -0.411 -1.600 0.059 -0.333 0.011
N -3.441 -2.982 -0.374 -3.424 -2.963 -0.367 1.970 1.054 0.244 0.028
O -4.212 -0.833 -0.530 -4.193 -0.845 -0.512 1.967 -1.188 0.306 0.029
H 1.493 -1.541 -2.866 1.510 -1.539 -2.832 -0.374 0.448 0.824 0.011
H 0.223 -0.235 -2.493 0.227 -0.246 -2.485 0.467 -0.458 0.529 0.006
H 2.194 -1.488 -0.518 2.190 -1.512 -0.503 0.707 -0.699 0.263 0.009
H 0.536 -0.573 1.095 0.561 -0.562 1.086 0.396 0.630 -0.649 0.011
H 2.741 0.552 0.994 2.752 0.532 0.981 0.783 -0.584 -0.014 0.010
H 2.166 1.640 -0.240 2.159 1.645 -0.269 0.476 0.633 -1.281 0.018
H 2.548 3.513 1.146 2.540 3.517 1.153 0.130 0.199 -0.237 -0.001
H 1.778 3.496 2.726 1.765 3.500 2.753 -0.498 0.357 0.486 0.011
H 3.158 2.435 2.437 3.151 2.437 2.427 -0.257 0.310 -0.217 0.002
H -0.382 1.700 0.083 -0.398 1.711 0.099 -0.021 1.095 0.288 0.008
H -2.432 0.830 -0.414 -2.433 0.823 -0.397 0.170 -0.157 0.152 0.002
H -1.049 -1.916 -0.202 -1.058 -1.908 -0.223 0.923 -0.895 0.072 -0.008
H -4.350 -3.301 -0.587 -4.341 -3.302 -0.595 -0.658 -0.388 -0.232 -0.002
H -2.618 -3.583 -0.465 -2.645 -3.579 -0.507 -0.987 0.301 0.022 0.013

Sum of the work: 0.462 eV. Energy above the relaxed shape: 0.464 eV

C=C(C)CN(C)C(=O)CSC

26
positions, relaxed positions, forces, work
C -0.500 2.711 1.943 -0.513 2.746 1.926 -0.719 3.825 -1.837 0.087
C -0.606 1.539 1.407 -0.643 1.531 1.391 -1.145 -2.421 -2.407 0.050
C -0.238 0.237 2.027 -0.225 0.277 2.096 1.963 1.045 3.236 0.145
C -1.234 1.383 0.010 -1.233 1.349 0.018 0.079 -4.277 1.617 0.079
N -0.336 0.611 -0.891 -0.332 0.624 -0.868 -0.886 3.268 1.382 0.035
C 0.835 1.257 -1.328 0.858 1.323 -1.318 0.878 2.269 0.210 0.086
C -0.665 -0.601 -1.167 -0.611 -0.668 -1.176 4.804 -2.311 -3.182 0.221
O -1.547 -1.210 -0.713 -1.594 -1.257 -0.744 -4.624 -2.506 2.009 0.136
C 0.369 -1.412 -2.068 0.376 -1.404 -2.056 -1.603 -1.100 1.632 0.000
S 1.754 -2.080 -1.083 1.751 -2.064 -1.080 -1.032 0.066 0.264 0.002
C 0.795 -3.212 -0.024 0.847 -3.189 -0.003 2.364 2.778 2.257 0.117
H -0.119 2.874 2.897 -0.116 2.883 2.923 0.565 0.262 1.470 0.021
H -0.792 3.659 1.310 -0.817 3.632 1.384 0.530 -1.923 1.451 0.073
H 0.178 0.524 3.158 0.127 0.491 3.104 -0.939 -1.101 -2.815 0.118
H 0.569 -0.283 1.475 0.577 -0.223 1.548 -0.398 0.315 0.299 0.019
H -1.075 -0.434 2.134 -1.057 -0.426 2.151 -0.311 -0.165 -0.032 -0.004
H -2.183 0.728 0.063 -2.148 0.761 0.078 1.399 1.272 0.054 0.046
H -1.408 2.270 -0.436 -1.464 2.319 -0.425 -0.761 3.049 -1.313 0.089
H 0.783 1.728 -2.308 0.739 1.716 -2.330 -0.245 -0.394 -0.453 0.013
H 1.714 0.648 -1.258 1.731 0.677 -1.277 0.361 -0.295 0.081 -0.002
H 0.967 2.149 -0.676 1.034 2.157 -0.641 0.204 -0.732 -0.105 0.002
H -0.200 -2.239 -2.557 -0.158 -2.222 -2.532 0.479 0.651 0.435 0.021
H 0.851 -0.835 -2.768 0.824 -0.773 -2.820 0.875 1.368 -1.854 0.079
H 0.453 -3.934 -0.610 0.352 -3.961 -0.588 -1.924 -2.978 -2.373 0.111
H 0.053 -2.753 0.624 0.109 -2.655 0.592 -0.061 0.191 -0.356 0.013
H 1.562 -3.649 0.600 1.587 -3.646 0.650 0.143 -0.156 0.328 0.010

Sum of the work: 1.569 eV. Energy above the relaxed shape: 1.600 eV